Isomers (computed, isolated molecules, 298.15 K, ±0.3 kcal/mol)

C13H20F2OS

| isomer | enthalpy above the lowest of these (kcal/mol) |
| --- | --- |
| CC(=O)[C@@H]1C[C@@]2(C(F)F)CCCC[C@@H]2CCS1 | 0.0 |
| CC(=O)[C@@H]1C[C@]2(C(F)F)CCCC[C@@H]2CCS1 | 0.2 |
| CC(=O)[C@@H]1C[C@@]2(C(F)F)CCCC[C@H]2CCS1 | 1.1 |
| CC(=O)[C@@H]1C[C@]2(C(F)F)CCCC[C@H]2CCS1 | 1.9 |

C12H16N2O2

| isomer | enthalpy above the lowest of these (kcal/mol) |
| --- | --- |
| CN(C)C[C@@H](O)[C@@H](O)c1ccc(C#N)cc1 | 0.0 |
| CN(C)C[C@@H](O)[C@H](O)c1ccc(C#N)cc1 | 0.7 |

C10H16F3N7O3S

| isomer | enthalpy above the lowest of these (kcal/mol) |
| --- | --- |
| CN[C@@H](c1nnsn1)[C@](CO[C@@H](C(F)F)[N+](=O)[O-])(NN)C1(F)CC1 | 0.0 |
| CN[C@@H](c1nnsn1)[C@](CO[C@H](C(F)F)[N+](=O)[O-])(NN)C1(F)CC1 | 1.1 |
| CN[C@@H](c1nnsn1)[C@@](CO[C@H](C(F)F)[N+](=O)[O-])(NN)C1(F)CC1 | 1.6 |
| CN[C@@H](c1nnsn1)[C@@](CO[C@@H](C(F)F)[N+](=O)[O-])(NN)C1(F)CC1 | 1.7 |